## Electron affinities of radicals (computed, gas phase, 298.15 K, ±2 kJ/mol)

radical,anion,electron affinity (kJ/mol)
C[C](C=O)CCC(C)C,C[C-](C=O)CCC(C)C,151.8
NC(=O)[CH]OCB(O)O,NC(=O)[CH-]OCB(O)O,156.8
N#C[C](CF)CCF,N#C[C-](CF)CCF,222.7
CC(C)(C)C(=O)C(=O)[S],CC(C)(C)C(=O)C(=O)[S-],316.6
[NH]C(=O)COCB(O)O,[NH-]C(=O)COCB(O)O,346.0
NC(=O)COCB([O])O,NC(=O)COCB([O-])O,373.1